Calculated reaction energies (isolated molecules, 298.15 K, ±0.03 eV)

reaction: reaction enthalpy (eV) | Gibbs energy of reaction (eV)
COC(=O)N1CCN(C(C)C)CC1 + methane, C -> ethane, CC + CCN1CCN(C(=O)OC)CC1: 0.152 | 0.101
COC(=O)N1CCN(C(C)C)CC1 + chlorine, ClCl -> COC(=O)N1CCN(C(C)CCl)CC1 + hydrogen chloride, Cl: -1.218 | -1.194
COC(=O)N1CCN(C(C)C)CC1 + water, O -> CC(C)N1CCN(C(=O)O)CC1 + methanol, CO: 0.170 | 0.120
COC(=O)N1CCN(C(C)C)CC1 + chlorine, ClCl -> COC(=O)N1CCN(C(C)C)CC1Cl + hydrogen chloride, Cl: -1.398 | -1.367